Distorted molecules: computed positions (Å) and forces (eV/Å, ±0.009); atoms in the order of the SMILES, hydrogens last

## C=C(C)[C@H]1C=CCCC1

Energy above the relaxed shape: 0.365 eV

23
positions, forces
C -1.746 -1.281 -0.234 0.139 -2.576 -1.157
C -1.474 -0.122 0.325 -0.574 0.133 0.477
C -2.565 0.850 0.525 -1.445 0.491 0.136
C -0.130 0.284 0.848 0.138 -0.187 -1.757
C 0.747 -0.877 1.143 2.019 0.529 -1.789
C 1.879 -1.159 0.443 -1.703 1.096 0.369
C 2.294 -0.374 -0.773 0.587 -1.287 0.130
C 1.211 0.502 -1.313 -2.058 -2.030 0.708
C 0.538 1.242 -0.186 0.478 0.213 1.349
H -0.947 -2.048 -0.358 -0.660 0.681 0.123
H -2.744 -1.604 -0.626 0.947 0.696 0.518
H -3.524 0.526 0.064 0.674 0.009 0.349
H -2.758 1.032 1.598 0.149 -0.014 -0.405
H -2.335 1.799 0.061 0.146 0.440 0.031
H -0.306 0.815 1.754 -0.063 0.596 0.797
H 0.500 -1.452 1.970 -0.431 -1.076 1.404
H 2.507 -1.949 0.773 0.428 -0.622 0.158
H 2.621 -1.095 -1.536 -0.056 0.170 0.066
H 3.184 0.185 -0.523 0.330 0.396 0.075
H 1.595 1.141 -2.036 0.530 1.240 -1.363
H 0.429 -0.175 -1.788 0.861 0.865 0.322
H -0.184 1.959 -0.535 -0.339 0.277 -0.235
H 1.293 1.808 0.386 -0.100 -0.039 -0.304

Bond to hydrogen, length, relaxed length, force on H away from its neighbour:
C1–H10 1.114 1.081 -0.956
C1–H11 1.120 1.083 -1.226
C3–H12 1.112 1.088 -0.728
C3–H13 1.105 1.092 -0.421
C3–H14 1.081 1.091 0.404
C4–H15 1.065 1.096 0.986
C5–H16 1.037 1.083 1.819
C6–H17 1.062 1.084 0.765
C7–H18 1.100 1.092 -0.174
C7–H19 1.080 1.094 0.494
C8–H20 1.039 1.091 1.908
C8–H21 1.138 1.093 -1.240
C9–H22 1.076 1.091 0.488
C9–H23 1.103 1.094 -0.246

## Cc1ccc(C[C@H](Br)c2cccs2)cc1

Energy above the relaxed shape: 0.679 eV

28
positions, forces
C 1.842 3.280 1.641 0.237 0.066 -0.046
C 1.214 2.338 0.654 -2.023 0.188 1.237
C 1.944 1.817 -0.412 -0.474 -0.050 0.145
C 1.357 0.944 -1.322 0.024 -0.013 -0.018
C 0.023 0.567 -1.191 0.109 0.283 0.306
C -0.581 -0.421 -2.154 -0.038 -0.006 0.051
C -0.306 -1.852 -1.688 0.002 -0.007 -0.011
Br -0.864 -3.093 -3.115 0.001 0.011 0.006
C -0.952 -2.212 -0.402 0.001 -0.008 0.017
C -0.316 -2.513 0.771 -0.028 -0.002 0.009
C -1.216 -2.719 1.853 0.032 -0.003 -0.029
C -2.518 -2.571 1.474 -0.001 0.005 0.003
S -2.661 -2.186 -0.188 -0.004 0.005 -0.007
C -0.710 1.086 -0.124 -0.270 1.405 2.046
C -0.194 2.006 0.879 5.971 -4.145 -8.508
H 1.280 4.212 1.703 0.011 -0.005 -0.004
H 2.864 3.521 1.358 0.040 0.035 0.036
H 1.862 2.843 2.639 0.010 -0.002 -0.003
H 2.981 2.103 -0.536 -0.018 0.032 0.057
H 1.943 0.557 -2.147 0.005 -0.004 -0.011
H -0.151 -0.292 -3.146 0.001 0.014 0.003
H -1.659 -0.275 -2.236 0.002 0.002 -0.006
H 0.765 -2.015 -1.598 -0.003 -0.003 0.000
H 0.759 -2.571 0.852 0.005 0.001 0.001
H -0.911 -2.971 2.856 0.000 0.000 0.014
H -3.403 -2.684 2.077 -0.008 -0.002 0.003
H -1.748 0.800 -0.002 -0.067 -0.153 -0.179
H -0.711 2.353 1.600 -3.524 2.353 4.889

Bond to hydrogen, length, relaxed length, force on H away from its neighbour:
C1–H16 1.090 1.090 -0.010
C1–H17 1.087 1.087 0.036
C1–H18 1.090 1.090 -0.002
C3–H19 1.083 1.083 -0.015
C4–H20 1.083 1.083 0.013
C6–H21 1.089 1.089 -0.001
C6–H22 1.091 1.091 -0.001
C7–H23 1.087 1.087 -0.003
C10–H24 1.080 1.080 0.005
C11–H25 1.078 1.078 0.013
C12–H26 1.077 1.077 0.008
C14–H27 1.084 1.084 0.084
C15–H28 0.953 1.082 6.470